**Acidities, calculated (isolated molecules, 298.15 K, machine-learned potential, ±0.5 kcal/mol)**

**C#CCS(C)(=O)=O**

ion formed: atom | deprotonation enthalpy (kcal/mol)
C#C[CH-]S(C)(=O)=O: C | 349.4
C#CCS([CH2-])(=O)=O: C | 362.1
[C-]#CCS(C)(=O)=O: C | 363.0

**C#CCS(C)=O**

C#C[CH-]S(C)=O: C | 358.0
[C-]#CCS(C)=O: C | 365.0
C#CCS([CH2-])=O: C | 372.0

**C#CC[Si](C)(C)C**

[C-]#CC[Si](C)(C)C: C | 379.6

**C#CCc1ccc(C#N)cc1**

[C-]#CCc1ccc(C#N)cc1: C | 370.7

**C#CCc1ccc(C(F)(F)F)cc1**

[C-]#CCc1ccc(C(F)(F)F)cc1: C | 372.9

**C#CCc1cccs1**

[C-]#CCc1cccs1: C | 375.1

**C=CCC#CCC#N**

C=CCC#C[CH-]C#N: C | 351.7